Conformers of CN(C)[C@H]1CCC[C@H](O)O1 (computed, gas phase, atoms numbered as in the SMILES, hydrogens last, from a machine-learned potential, ±0.1 kcal/mol)

conformer	shape	relative energy (kcal/mol)
1	C1-N2-C4-C5 169°; C7-C8-O9-H25 179°; N2 on C4 equatorial; O9 on C8 axial	0.00
2	C1-N2-C4-C5 169°; C7-C8-O9-H25 -36°; N2 on C4 equatorial; O9 on C8 axial	2.67
3	C1-N2-C4-C5 164°; C7-C8-O9-H25 178°	3.30
4	C1-N2-C4-C5 57°; C7-C8-O9-H25 -41°; N2 on C4 equatorial; O9 on C8 axial	5.17
5	C1-N2-C4-C5 -46°; C7-C8-O9-H25 -68°; N2 on C4 axial; O9 on C8 equatorial	6.10